Reaction enthalpies from bond strengths (calculated, isolated molecules, 298.15 K, bond dissociation enthalpies in kJ/mol, ±2 kJ/mol)

C#CCCOCOCN + chlorine, ClCl -> NCOCOCCCl + chloroacetylene, C#CCl: ΔH -46 kJ/mol
  broken: C-C in C#CCCOCOCN 524, Cl-Cl in chlorine, ClCl 242
  formed: C-Cl in NCOCOCCCl 353, C-Cl in chloroacetylene, C#CCl 459

C=CCCOCOCc1ccccc1 + ammonia, N -> C=CN + CCOCOCc1ccccc1: ΔH 16 kJ/mol
  broken: C-C in C=CCCOCOCc1ccccc1 424, N-H in ammonia, N 449
  formed: C-N in C=CN 427, C-H in CCOCOCc1ccccc1 430

C=CCOCOCc1ccco1 + hydrogen chloride, Cl -> ClCOCc1ccco1 + allyl alcohol, C=CCO: ΔH 12 kJ/mol
  broken: C-O in C=CCOCOCc1ccco1 376, Cl-H in hydrogen chloride, Cl 431
  formed: C-Cl in ClCOCc1ccco1 353, O-H in allyl alcohol, C=CCO 442